Tautomeric equilibria (computed, gas phase, 298.15 K, from a machine-learned potential, ±0.5 kcal/mol)

| tautomer A | tautomer B | ΔH (A to B) (kcal/mol) | ΔG (A to B) (kcal/mol) |
| --- | --- | --- | --- |
| COCC(C(=O)NCC(C)=O)C(C)C | C=C(O)CN=C(O)C(COC)C(C)C | 27.0 | 28.4 |
| COCC(C(=O)NCC(C)=O)C(C)C | C=C(O)CNC(=O)C(COC)C(C)C | 11.8 | 11.8 |
| COCC(C(=O)NCC(C)=O)C(C)C | COCC(=C(O)NC=C(C)O)C(C)C | 35.3 | 35.7 |
| COCC(C(=O)NCC(C)=O)C(C)C | COCC(C(O)=NC=C(C)O)C(C)C | 19.8 | 19.8 |
| C#CC(N)C(=O)OCC=O | C#CC(=N)C(O)OC=CO | 20.7 | 21.6 |
| C#CC(N)C(=O)OCC=O | C#CC(=N)C(O)OCC=O | 16.2 | 16.4 |
| C#CC(N)C(=O)OCC=O | C#CC(N)=C(O)OC=CO | 20.7 | 20.8 |
| C#CC(N)C(=O)OCC=O | C#CC(N)=C(O)OCC=O | 15.5 | 15.7 |